## Interaction energies (computed, isolated molecules, molecules kept rigid in the shapes that they have in contact, zero with the same shapes far apart, ±0.1 kcal/mol)

### C[NH3+] and FC(F)F, N···F

distance (Å)	interaction energy (kcal/mol)
2.55	-5.5
2.75	-8.9
2.95	-9.6
3.15	-9.2
3.35	-8.5
3.65	-7.2
3.95	-6.1
4.45	-4.7
4.95	-3.8
5.95	-2.6
6.95	-1.9
8.95	-1.1

### O=[N+]([O-])CCO and COC, N···O

distance (Å)	interaction energy (kcal/mol)
2.46	-2.9
2.66	-5.8
2.86	-6.5
3.06	-6.1
3.26	-5.4
3.56	-4.2
3.86	-3.2
4.36	-2.0
4.86	-1.3
5.86	-0.6
6.86	-0.4
8.86	-0.1

### [SiH3]C[SiH2]S and CN(C)C, S···N

distance (Å)	interaction energy (kcal/mol)
2.98	-3.9
3.18	-6.7
3.38	-7.4
3.58	-7.0
3.78	-6.2
4.08	-4.9
4.38	-3.7
4.88	-2.3
5.38	-1.5
6.38	-0.7
7.38	-0.3
9.38	-0.1

### NCC([SiH3])=S and C#N, N···H

distance (Å)	interaction energy (kcal/mol)
1.69	-3.0
1.89	-5.8
2.09	-6.4
2.29	-6.1
2.49	-5.4
2.79	-4.2
3.09	-3.2
3.59	-2.0
4.09	-1.3
5.09	-0.6
6.09	-0.3
8.09	-0.1

### NC(=O)[C@@H]1CS1 and C#C, O···C

distance (Å)	interaction energy (kcal/mol)
2.76	-2.4
2.96	-4.5
3.16	-5.0
3.36	-4.7
3.56	-4.2
3.86	-3.2
4.16	-2.4
4.66	-1.4
5.16	-0.8
6.16	-0.3
7.16	-0.2
9.16	0.0

### C[NH3+] and OCCO, H···O

distance (Å)	interaction energy (kcal/mol)
1.40	-23.2
1.60	-32.2
1.80	-34.3
2.00	-33.1
2.20	-30.5
2.50	-25.9
2.80	-21.7
3.30	-16.3
3.80	-12.6
4.80	-7.9
5.80	-5.4
7.80	-2.9